Electron affinities of radicals, computed (gas phase, 298.15 K, ±0.02 eV):

radical: anion; electron affinity (eV)
[O]CCC1(CCO)CC1: [O-]CCC1(CCO)CC1; 2.672